# Conformers (calculated, gas phase, atoms numbered as in the SMILES, hydrogens last, from a machine-learned potential, ±0.4 kJ/mol)

## CS[C@H]1COC[C@H]2[C@@H]([C@H](C)C3CCCCCC3)CN[C@@H]21

conformer	shape	ΔE (kJ/mol)
1	C1-S2-C3-C4 163°; C7-C8-C9-C10 -65°; C8-C9-C11-C12 -158°; S2 on C3 equatorial; C8 on C7 equatorial; N19 on C20 equatorial	0.00
2	C1-S2-C3-C4 -85°; C7-C8-C9-C10 -65°; C8-C9-C11-C12 -159°; S2 on C3 equatorial; C8 on C7 equatorial; N19 on C20 equatorial	1.44
3	C1-S2-C3-C4 152°; C7-C8-C9-C10 -67°; C8-C9-C11-C12 68°	16.95
4	C1-S2-C3-C4 171°; C7-C8-C9-C10 -67°; C8-C9-C11-C12 59°	17.74
5	C1-S2-C3-C4 65°; C7-C8-C9-C10 35°; C8-C9-C11-C12 -170°; S2 on C3 equatorial; C8 on C7 equatorial; N19 on C20 equatorial	17.89

## C[C@H](c1ccccc1)c1nccs1

conformer	shape	ΔE (kJ/mol)
1	C1-C2-C3-C4 -66°; C1-C2-C9-N10 32°	0.00
2	C1-C2-C3-C4 162°; C1-C2-C9-N10 -108°	3.33

## CC[C@H]1C[C@H]2CCC[C@H]2N[C@H](C(C)C)C1

conformer	shape	ΔE (kJ/mol)
1	C1-C2-C3-C4 173°; N10-C11-C12-C13 56°	0.00
2	C1-C2-C3-C4 173°; N10-C11-C12-C13 169°	3.73
3	C1-C2-C3-C4 71°; N10-C11-C12-C13 70°	7.30
4	C1-C2-C3-C4 178°; N10-C11-C12-C13 -59°	10.59
5	C1-C2-C3-C4 70°; N10-C11-C12-C13 -60°	10.66

## CC[C@H]1C[C@H]2CCC[C@@H]2N[C@@H](C(C)C)C1

conformer	shape	ΔE (kJ/mol)
1	C1-C2-C3-C4 165°; N10-C11-C12-C13 70°	0.00
2	C1-C2-C3-C4 167°; N10-C11-C12-C13 -56°	0.35
3	C1-C2-C3-C4 -62°; N10-C11-C12-C13 179°	0.79
4	C1-C2-C3-C4 -62°; N10-C11-C12-C13 57°	2.96
5	C1-C2-C3-C4 63°; N10-C11-C12-C13 -172°	3.42

## CC[C@H]1C[C@@H]2CCC[C@H]2N[C@@H](C(C)C)C1

conformer	shape	ΔE (kJ/mol)
1	C1-C2-C3-C4 57°; N10-C11-C12-C13 -60°	0.00
2	C1-C2-C3-C4 -72°; N10-C11-C12-C13 65°	2.75
3	C1-C2-C3-C4 57°; N10-C11-C12-C13 -171°	3.73
4	C1-C2-C3-C4 178°; N10-C11-C12-C13 -48°	6.74
5	C1-C2-C3-C4 -72°; N10-C11-C12-C13 -178°	9.94

## N#CCNCN

conformer	shape	ΔE (kJ/mol)
1	C2-C3-N4-C5 -62°; C3-N4-C5-N6 -68°; N4-C5-N6-H12 167°	0.00
2	C2-C3-N4-C5 58°; C3-N4-C5-N6 71°; N4-C5-N6-H12 -76°	3.02
3	C2-C3-N4-C5 59°; C3-N4-C5-N6 -178°; N4-C5-N6-H12 169°	3.54
4	C2-C3-N4-C5 -68°; C3-N4-C5-N6 68°; N4-C5-N6-H12 -60°	3.69
5	C2-C3-N4-C5 180°; C3-N4-C5-N6 69°; N4-C5-N6-H12 69°	8.02